Reaction thermochemistry, calculated (isolated molecules, 298.15 K, ±0.8 kcal/mol)

{"reaction": "O=[N+]([O-])c1ccccc1Cc1nccc(F)n1 + water, O -> Fc1ccnc(Cc2ccccc2)n1 + nitric acid, O[N+](=O)[O-]", "type": "reverse of the nitration of the aromatic ring with nitric acid", "delta_h_kcal_per_mol": 28.8}
{"reaction": "Fc1ccnc(C(Cl)c2ccccc2)n1 + hydrogen chloride, Cl -> Fc1ccnc(Cc2ccccc2)n1 + chlorine, ClCl", "type": "reverse of the chlorination of a saturated carbon", "delta_h_kcal_per_mol": 25.9}
{"reaction": "O=[N+]([O-])c1ccc(Cc2nccc(F)n2)cc1 + water, O -> Fc1ccnc(Cc2ccccc2)n1 + nitric acid, O[N+](=O)[O-]", "type": "reverse of the nitration of the aromatic ring with nitric acid", "delta_h_kcal_per_mol": 30.9}
{"reaction": "Fc1nc(Cc2ccccc2)ncc1Cl + hydrogen chloride, Cl -> Fc1ccnc(Cc2ccccc2)n1 + chlorine, ClCl", "type": "reverse of the chlorination of the aromatic ring", "delta_h_kcal_per_mol": 25.1}
{"reaction": "Fc1cc(Cl)nc(Cc2ccccc2)n1 + hydrogen chloride, Cl -> Fc1ccnc(Cc2ccccc2)n1 + chlorine, ClCl", "type": "reverse of the chlorination of the aromatic ring", "delta_h_kcal_per_mol": 30.1}
{"reaction": "toluene, Cc1ccccc1 + Cc1nccc(F)n1 -> Fc1ccnc(Cc2ccccc2)n1 + methane, C", "type": "reverse of the exchange of groups with methane", "delta_h_kcal_per_mol": -2.3}